Proton affinities, calculated (isolated molecules, 298.15 K, machine-learned potential, ±0.5 kcal/mol):

**C#CCC1COC(=O)C1c1ccccc1**

| ion formed | atom | proton affinity (kcal/mol) |
| --- | --- | --- |
| C#CCC1COC(=[OH+])C1c1ccccc1 | O | 206.6 |

**C=C(C)C1C(=O)OCC1CC**

| ion formed | atom | proton affinity (kcal/mol) |
| --- | --- | --- |
| C=C(C)C1C(=[OH+])OCC1CC | O | 204.4 |

**C=C(C)C1C(=O)OCC1[SiH3]**

| ion formed | atom | proton affinity (kcal/mol) |
| --- | --- | --- |
| C=C(C)C1C(=[OH+])OCC1[SiH3] | O | 203.3 |

**C=C(C)C1CCOC1=O**

| ion formed | atom | proton affinity (kcal/mol) |
| --- | --- | --- |
| C=C(C)C1CCOC1=[OH+] | O | 203.7 |

**C=C(C)C1COC(=O)C1CC**

| ion formed | atom | proton affinity (kcal/mol) |
| --- | --- | --- |
| C=C(C)C1COC(=[OH+])C1CC | O | 204.4 |

**C=C(C)C1COC(=O)C1F**

| ion formed | atom | proton affinity (kcal/mol) |
| --- | --- | --- |
| C=C(C)C1COC(=[OH+])C1F | O | 194.6 |
| C=C(C)C1C[OH+]C(=O)C1F | O | 176.4 |

**C=C(C)C1COC(=O)C1c1ccc([N+](=O)[O-])cc1**

| ion formed | atom | proton affinity (kcal/mol) |
| --- | --- | --- |
| C=C(C)C1COC(=[OH+])C1c1ccc([N+](=O)[O-])cc1 | O | 198.5 |

**C=CC1C(=O)OCC1c1cccs1**

| ion formed | atom | proton affinity (kcal/mol) |
| --- | --- | --- |
| C=CC1C(=[OH+])OCC1c1cccs1 | O | 202.6 |

**C=CC1CCOC1=O**

| ion formed | atom | proton affinity (kcal/mol) |
| --- | --- | --- |
| C=CC1CCOC1=[OH+] | O | 202.0 |

**C=CC1COC(=O)C1**

| ion formed | atom | proton affinity (kcal/mol) |
| --- | --- | --- |
| C=CC1COC(=[OH+])C1 | O | 201.1 |

**C=CC1COC(=O)C1C(F)F**

| ion formed | atom | proton affinity (kcal/mol) |
| --- | --- | --- |
| C=CC1COC(=[OH+])C1C(F)F | O | 195.4 |
| C=CC1C[OH+]C(=O)C1C(F)F | O | 176.6 |

**C=CC1COC(=O)C1c1ccncc1**

| ion formed | atom | proton affinity (kcal/mol) |
| --- | --- | --- |
| C=CC1COC(=O)C1c1cc[nH+]cc1 | N | 226.0 |
| C=CC1COC(=[OH+])C1c1ccncc1 | O | 200.0 |